## Enthalpies of isomers of C12H18ClF2NO2S, calculated (gas phase, 298.15 K, from a machine-learned potential, ±0.8 kcal/mol)

| isomer | relative enthalpy (kcal/mol) |
| --- | --- |
| CC(C)(C)C(F)(F)CC(=O)N[C@@]12C[C@@H](Cl)[C@@H]1OCS2 | 10.9 |
| COC(=O)[C@@]1(Cl)C[C@@H](C)[C@@H]2C[C@H](C(F)(F)S)NC[C@H]21 | 0.0 |